Proton affinities of CSC(O)C=CC(=O)C1CCC1 (computed, gas phase, 298.15 K, machine-learned potential, ±2 kJ/mol)

{"ion_formed": "CSC(O)C=CC(=[OH+])C1CCC1", "atom": "O", "proton_affinity_kj_per_mol": 896}
{"ion_formed": "C[SH+]C(O)C=CC(=O)C1CCC1", "atom": "S", "proton_affinity_kj_per_mol": 866}